Conformers of C[C@@H]1CC[C@H](NC#N)[C@H](F)C1, calculated (gas phase, atoms numbered as in the SMILES, hydrogens last, ±0.4 kJ/mol)

conformer,shape,energy above the lowest (kJ/mol)
1,C4-C5-N6-C7 55°; C1 on C2 equatorial; N6 on C5 axial; F10 on C9 equatorial,0.0
2,C4-C5-N6-C7 157°; C1 on C2 equatorial; N6 on C5 axial; F10 on C9 equatorial,16.8
3,C4-C5-N6-C7 167°,23.6
4,C4-C5-N6-C7 -46°,30.5